Computed bond lengths and angles of C[C@H]1CN[C@@H](B(O)O)C[C@H]1O (isolated molecules, atoms numbered as in the SMILES, hydrogens last)

{"bond": "C1-C2", "length_angstrom": 1.524}
{"bond": "C2-C3", "length_angstrom": 1.534}
{"bond": "C3-N4", "length_angstrom": 1.462}
{"bond": "N4-C5", "length_angstrom": 1.473}
{"bond": "C5-B6", "length_angstrom": 1.581}
{"bond": "B6-O7", "length_angstrom": 1.360}
{"bond": "B6-O8", "length_angstrom": 1.360}
{"bond": "C5-C9", "length_angstrom": 1.531}
{"bond": "C9-C10", "length_angstrom": 1.521}
{"bond": "C10-O11", "length_angstrom": 1.422}
{"bond": "C10-C2", "length_angstrom": 1.526}

{"angle": "C1-C2-C3", "value_degrees": 111.8}
{"angle": "C1-C2-C10", "value_degrees": 112.9}
{"angle": "C3-C2-C10", "value_degrees": 108.7}
{"angle": "C2-C3-N4", "value_degrees": 114.0}
{"angle": "C3-N4-C5", "value_degrees": 111.3}
{"angle": "N4-C5-B6", "value_degrees": 109.2}
{"angle": "N4-C5-C9", "value_degrees": 112.7}
{"angle": "B6-C5-C9", "value_degrees": 115.9}
{"angle": "C5-B6-O7", "value_degrees": 119.7}
{"angle": "C5-B6-O8", "value_degrees": 120.0}
{"angle": "O7-B6-O8", "value_degrees": 120.3}
{"angle": "C5-C9-C10", "value_degrees": 109.7}
{"angle": "C9-C10-O11", "value_degrees": 112.5}
{"angle": "C9-C10-C2", "value_degrees": 111.9}